Calculated vibrations (gas phase, harmonic)

CS[C@@H](O)C(=O)CBr, C4H7BrO2S:

Harmonic vibrations (cm^-1): 34, 60, 93, 134, 147, 177, 228, 306, 381, 433, 480, 548, 636, 673, 731, 794, 861, 922, 981, 992, 1077, 1127, 1200, 1225, 1277, 1316, 1360, 1442, 1472, 1475, 1495, 1756, 3053, 3091, 3121, 3146, 3157, 3202, 3712
Zero-point energy: 2.995 eV
Entropy at 298.15 K (vibrations below 60 cm^-1 counted as 60): 423.6 J/(mol K)
Rotational constants (GHz): 2.357, 0.548, 0.529

O=C[C@@H]1CNC[C@@](CO)(NC[N+](=O)[O-])C1, C8H15N3O4:

Harmonic vibrations (cm^-1): 36, 37, 51, 74, 109, 150, 175, 179, 231, 260, 272, 288, 329, 353, 378, 409, 429, 456, 502, 520, 547, 575, 585, 607, 662, 728, 766, 817, 883, 897, 903, 921, 940, 969, 1007, 1042, 1053, 1088, 1117, 1130, 1155, 1164, 1177, 1206, 1228, 1245, 1262, 1270, 1296, 1317, 1330, 1346, 1351, 1367, 1386, 1397, 1415, 1420, 1429, 1454, 1477, 1483, 1492, 1500, 1509, 1514, 1527, 1623, 1781, 2898, 2936, 2966, 2981, 3020, 3065, 3078, 3080, 3084, 3090, 3124, 3151, 3553, 3587, 3752
Zero-point energy: 6.817 eV
Entropy at 298.15 K (vibrations below 60 cm^-1 counted as 60): 507.6 J/(mol K)
Rotational constants (GHz): 0.877, 0.384, 0.312

O=C[C@@H]1CNC[C@](CO)(NC[N+](=O)[O-])C1, C8H15N3O4:

Harmonic vibrations (cm^-1): 24, 48, 65, 93, 120, 151, 172, 183, 214, 252, 292, 308, 333, 339, 372, 375, 429, 447, 481, 524, 548, 552, 602, 613, 697, 716, 734, 808, 862, 867, 878, 901, 927, 958, 999, 1012, 1031, 1055, 1107, 1122, 1155, 1164, 1188, 1202, 1227, 1252, 1271, 1291, 1307, 1320, 1336, 1347, 1357, 1377, 1393, 1398, 1412, 1414, 1427, 1434, 1482, 1485, 1488, 1500, 1501, 1517, 1528, 1612, 1777, 2913, 3002, 3016, 3027, 3028, 3050, 3079, 3088, 3092, 3094, 3101, 3179, 3539, 3580, 3786
Zero-point energy: 6.816 eV
Entropy at 298.15 K (vibrations below 60 cm^-1 counted as 60): 504.9 J/(mol K)
Rotational constants (GHz): 1.199, 0.336, 0.309

COc1ccc(N(C(=O)O)N(C)C)cc1, C10H14N2O3:

Harmonic vibrations (cm^-1): 35, 44, 73, 99, 114, 123, 183, 205, 225, 237, 243, 266, 304, 355, 372, 386, 426, 447, 488, 511, 520, 538, 570, 611, 648, 710, 731, 779, 814, 816, 844, 920, 945, 971, 1022, 1042, 1050, 1084, 1099, 1117, 1130, 1183, 1184, 1193, 1212, 1224, 1270, 1286, 1298, 1329, 1334, 1342, 1434, 1436, 1460, 1468, 1480, 1483, 1494, 1507, 1517, 1518, 1531, 1556, 1635, 1665, 1780, 3020, 3023, 3028, 3088, 3103, 3104, 3128, 3132, 3158, 3202, 3206, 3218, 3224, 3801
Zero-point energy: 6.469 eV
Entropy at 298.15 K (vibrations below 60 cm^-1 counted as 60): 507.5 J/(mol K)
Rotational constants (GHz): 1.328, 0.321, 0.286

c1ccc(CCc2ncncn2)cc1, C11H11N3:

Harmonic vibrations (cm^-1): 25, 27, 46, 114, 131, 208, 332, 348, 350, 393, 411, 493, 530, 556, 614, 629, 702, 712, 762, 773, 810, 820, 860, 920, 956, 974, 987, 989, 1005, 1011, 1019, 1024, 1044, 1050, 1096, 1133, 1172, 1182, 1188, 1199, 1225, 1234, 1286, 1312, 1332, 1356, 1372, 1385, 1425, 1470, 1484, 1488, 1500, 1534, 1588, 1612, 1633, 1655, 3053, 3061, 3106, 3127, 3166, 3172, 3186, 3187, 3191, 3195, 3207
Zero-point energy: 5.526 eV
Entropy at 298.15 K (vibrations below 60 cm^-1 counted as 60): 443.3 J/(mol K)
Rotational constants (GHz): 1.236, 0.512, 0.453

C#C[C@@H]1O[C@H]1F, C4H3FO:

Harmonic vibrations (cm^-1): 152, 172, 366, 438, 512, 590, 654, 684, 811, 970, 1004, 1077, 1152, 1173, 1281, 1349, 1473, 2186, 3177, 3190, 3463
Zero-point energy: 1.604 eV
Entropy at 298.15 K (vibrations below 60 cm^-1 counted as 60): 313.5 J/(mol K)
Rotational constants (GHz): 12.886, 2.083, 1.946